Deprotonation enthalpies, computed (isolated molecules, 298.15 K, from a machine-learned potential, ±0.5 kcal/mol)

O=C1OC(F)CC1Br

ion formed: atom; deprotonation enthalpy (kcal/mol)
O=C1OC(F)C[C-]1Br: C; 350.8

CC(=O)NCOCCl

CC(=O)[N-]COCCl: N; 349.2
[CH2-]C(=O)NCOCCl: C; 366.0